Bonds broken and formed, calculated (gas phase, 298.15 K, bond dissociation enthalpies in kJ/mol, ±2 kJ/mol)

CNCc1ncns1 + O (water) -> CO (methanol) + NCc1ncns1
Broken: C-N in CNCc1ncns1 345, O-H in O (water) 496
Formed: C-O in CO (methanol) 384, N-H in NCc1ncns1 416
ΔH = 841 - 800 = 41 kJ/mol